Reaction enthalpies from bond strengths (calculated, gas phase, 298.15 K, bond dissociation enthalpies in kJ/mol, ±2 kJ/mol)

CC(=O)NC1CCC(N)CC1 + F → NF + CC(=O)NC1CCCCC1
Broken: N-C in CC(=O)NC1CCC(N)CC1 363, F-H in F 570
Formed: N-F in NF 292, C-H in CC(=O)NC1CCCCC1 415
ΔH = 933 - 707 = 226 kJ/mol